Enthalpies of homolysis, computed (gas phase, 298.15 K, ±2 kJ/mol):

COCOCC(C)=O

bond: radicals formed | enthalpy of homolysis (kJ/mol)
- C-H: [CH2]OCOCC(C)=O + hydrogen atom ([H]) | 406.7
- C-H: CO[CH]OCC(C)=O + hydrogen atom ([H]) | 406.7
- C-H: [CH2]C(=O)COCOC + hydrogen atom ([H]) | 400.0
- C-O: methoxy radical (C[O]) + [CH2]OCC(C)=O | 372.7
- C-O: [CH2]OC + CC(=O)C[O] | 367.4
- C-H: COCO[CH]C(C)=O + hydrogen atom ([H]) | 355.7
- C-C: COCOC[C]=O + methyl radical ([CH3]) | 353.4
- C-O: methyl radical ([CH3]) + CC(=O)COC[O] | 345.2
- C-C: [CH2]OCOC + acetyl radical (C[C]=O) | 332.3
- C-O: COC[O] + [CH2]C(C)=O | 325.4

COCOCC(F)(F)F

- C-F: COCOC[C](F)F + fluorine atom ([F]) | 532.1
- C-H: CO[CH]OCC(F)(F)F + hydrogen atom ([H]) | 408.7
- C-H: [CH2]OCOCC(F)(F)F + hydrogen atom ([H]) | 408.0
- C-H: COCO[CH]C(F)(F)F + hydrogen atom ([H]) | 404.3
- C-C: [CH2]OCOC + F[C](F)F | 399.0
- C-O: methoxy radical (C[O]) + [CH2]OCC(F)(F)F | 377.1
- C-O: [CH2]OC + [O]CC(F)(F)F | 375.6
- C-O: COC[O] + [CH2]C(F)(F)F | 354.7
- C-O: methyl radical ([CH3]) + [O]COCC(F)(F)F | 348.7

COCOCC(F)F

- C-F: COCOC[CH]F + fluorine atom ([F]) | 505.0
- C-H: COCOC[C](F)F + hydrogen atom ([H]) | 427.5
- C-H: CO[CH]OCC(F)F + hydrogen atom ([H]) | 409.6
- C-H: [CH2]OCOCC(F)F + hydrogen atom ([H]) | 407.5
- C-H: COCO[CH]C(F)F + hydrogen atom ([H]) | 402.6
- C-C: [CH2]OCOC + F[CH]F | 382.0
- C-O: methoxy radical (C[O]) + [CH2]OCC(F)F | 375.2
- C-O: [CH2]OC + [O]CC(F)F | 375.0
- C-O: COC[O] + [CH2]C(F)F | 356.9
- C-O: methyl radical ([CH3]) + [O]COCC(F)F | 348.7

COCOCC1CCC1

- C-H: COCOCC1[CH]CC1 + hydrogen atom ([H]) | 420.3
- C-H: COCOCC1C[CH]C1 + hydrogen atom ([H]) | 418.0
- C-H: COCOC[C]1CCC1 + hydrogen atom ([H]) | 416.2
- C-H: CO[CH]OCC1CCC1 + hydrogen atom ([H]) | 407.3
- C-H: [CH2]OCOCC1CCC1 + hydrogen atom ([H]) | 406.0
- C-H: COCO[CH]C1CCC1 + hydrogen atom ([H]) | 396.8
- C-O: methoxy radical (C[O]) + [CH2]OCC1CCC1 | 372.1
- C-C: [CH2]OCOC + [CH]1CCC1 | 369.9
- C-O: [CH2]OC + [O]CC1CCC1 | 369.8
- C-O: COC[O] + [CH2]C1CCC1 | 353.8
- C-O: methyl radical ([CH3]) + [O]COCC1CCC1 | 348.5

COCOCC=O

- C-H: [CH2]OCOCC=O + hydrogen atom ([H]) | 407.0
- C-H: CO[CH]OCC=O + hydrogen atom ([H]) | 404.2
- C-O: methoxy radical (C[O]) + [CH2]OCC=O | 372.3
- C-O: [CH2]OC + [O]CC=O | 371.7
- C-H: COCOC[C]=O + hydrogen atom ([H]) | 371.1
- C-H: COCO[CH]C=O + hydrogen atom ([H]) | 350.2
- C-O: methyl radical ([CH3]) + [O]COCC=O | 344.8
- C-C: [CH2]OCOC + formyl radical ([CH]=O) | 330.0
- C-O: COC[O] + [CH2]C=O | 317.7

COCOCCC(=O)O

- C-O: COCOCC[C]=O + hydroxyl radical ([OH]) | 460.2
- O-H: COCOCCC([O])=O + hydrogen atom ([H]) | 459.5
- C-H: CO[CH]OCCC(=O)O + hydrogen atom ([H]) | 410.8
- C-H: [CH2]OCOCCC(=O)O + hydrogen atom ([H]) | 408.6
- C-H: COCO[CH]CC(=O)O + hydrogen atom ([H]) | 402.4
- C-H: COCOC[CH]C(=O)O + hydrogen atom ([H]) | 402.4
- C-C: [CH2]COCOC + O=[C]O | 393.9
- C-O: [CH2]OC + [O]CCC(=O)O | 376.5
- C-O: methoxy radical (C[O]) + [CH2]OCCC(=O)O | 375.7
- C-O: COC[O] + [CH2]CC(=O)O | 359.3
- C-C: [CH2]OCOC + [CH2]C(=O)O | 353.7
- C-O: methyl radical ([CH3]) + [O]COCCC(=O)O | 350.1